## Heats of reaction (computed, isolated molecules, 298.15 K, machine-learned potential, ±0.03 eV)

reaction: type, heat of reaction (eV)
CSCOC=CS(C)=O + Cl (hydrogen chloride) → CSCOC(Cl)CS(C)=O: addition of hydrogen chloride to the C=C bond, -0.700
CSCOC=CS(C)=O + BrBr (bromine) → CSCOC(Br)C(Br)S(C)=O: addition of bromine to the C=C bond, -1.072
C[Si](C)(C)COC=CN + Cl (hydrogen chloride) → C[Si](C)(C)COCC(N)Cl: addition of hydrogen chloride to the C=C bond, -0.638
C[Si](C)(C)COC=CN + ClCl (chlorine) → C[Si](C)(CCl)COC=CN + Cl (hydrogen chloride): chlorination of a saturated carbon, -1.135